## Bond dissociation enthalpy by substituent, computed (gas phase, 298.15 K, machine-learned potential, ±2 kJ/mol)

substituent,molecule,product,bond dissociation enthalpy (kJ/mol)
isopropyl,CC(C)c1cccc(CS)c1,CC(C)c1[c]c(CS)ccc1 + [H],469.1
methylthio,CSc1cccc(CS)c1,CSc1[c]c(CS)ccc1 + [H],471.0
H,SCc1ccccc1,SCc1[c]cccc1 + [H],471.6
4-cyanophenyl,N#Cc1ccc(-c2cccc(CS)c2)cc1,N#Cc1ccc(-c2[c]c(CS)ccc2)cc1 + [H],472.2
cyanomethyl,N#CCc1cccc(CS)c1,N#CCc1[c]c(CS)ccc1 + [H],476.6
nitroamino,O=[N+]([O-])Nc1cccc(CS)c1,O=[N+]([O-])Nc1[c]c(CS)ccc1 + [H],477.7
azido,[N-]=[N+]=Nc1cccc(CS)c1,[N-]=[N+]=Nc1[c]c(CS)ccc1 + [H],478.0
dimethoxyphosphoryloxy,COP(=O)(OC)Oc1cccc(CS)c1,COP(=O)(OC)Oc1[c]c(CS)ccc1 + [H],479.2
nitrooxy,O=[N+]([O-])Oc1cccc(CS)c1,O=[N+]([O-])Oc1[c]c(CS)ccc1 + [H],481.4
sulfooxy,O=S(=O)(O)Oc1cccc(CS)c1,O=S(=O)(O)Oc1[c]c(CS)ccc1 + [H],483.7